Calculated bond lengths and angles (isolated molecules, atoms numbered as in the SMILES, hydrogens last):

**[SiH3]CC[C@H]1CO1**

bond: length (Å)
Si1-C2: 1.870
C2-C3: 1.531
C3-C4: 1.500
C4-C5: 1.460
C5-O6: 1.432
O6-C4: 1.430

angle: value (degrees)
Si1-C2-C3: 112.9
C2-C3-C4: 111.9
C3-C4-C5: 122.0
C3-C4-O6: 115.7
C5-C4-O6: 59.4
C4-C5-O6: 59.3
C5-O6-C4: 61.3

**[SiH3]CCc1ccccc1**

bond: length (Å)
Si1-C2: 1.871
C2-C3: 1.536
C3-C4: 1.504
C4:C5: 1.394
C5:C6: 1.390
C6:C7: 1.391
C7:C8: 1.391
C8:C9: 1.390
C9:C4: 1.394

angle: value (degrees)
Si1-C2-C3: 113.4
C2-C3-C4: 111.9
C3-C4-C5: 120.7
C3-C4-C9: 120.7
C5-C4-C9: 118.6
C4-C5-C6: 120.8
C5-C6-C7: 120.1
C6-C7-C8: 119.6
C7-C8-C9: 120.1
C8-C9-C4: 120.8

**[SiH3]CCc1cccs1**

bond: length (Å)
Si1-C2: 1.877
C2-C3: 1.537
C3-C4: 1.497
C4:C5: 1.367
C5:C6: 1.423
C6:C7: 1.364
C7:S8: 1.714
S8:C4: 1.722

angle: value (degrees)
Si1-C2-C3: 113.6
C2-C3-C4: 112.7
C3-C4-C5: 128.1
C3-C4-S8: 121.3
C5-C4-S8: 110.5
C4-C5-C6: 113.2
C5-C6-C7: 112.3
C6-C7-S8: 111.5
C7-S8-C4: 92.4

**c1ccc(CCCCc2ccccc2)cc1**

bond: length (Å)
C1:C2: 1.389
C2:C3: 1.392
C3:C4: 1.393
C4-C5: 1.505
C5-C6: 1.531
C6-C7: 1.521
C7-C8: 1.531
C8-C9: 1.505
C9:C10: 1.393
C10:C11: 1.392
C11:C12: 1.389
C12:C13: 1.392
C13:C14: 1.389
C4:C15: 1.396
C15:C16: 1.389
C16:C1: 1.392
C14:C9: 1.396

angle: value (degrees)
C2-C1-C16: 119.5
C1-C2-C3: 120.1
C2-C3-C4: 121.0
C3-C4-C5: 121.3
C3-C4-C15: 118.4
C5-C4-C15: 120.3
C4-C5-C6: 112.5
C5-C6-C7: 112.9
C6-C7-C8: 113.0
C7-C8-C9: 112.7
C8-C9-C10: 121.2
C8-C9-C14: 120.3
C10-C9-C14: 118.4
C9-C10-C11: 121.0